Geometry and vibrations of CO/C(C)=N\Cc1ccc(N)cc1, C10H14N2O, computed (gas phase, Å, at the energy minimum)

27
C10H14N2O
C -0.97 -2.75 -1.62
O -0.89 -1.33 -1.53
C 0.11 -0.68 -2.18
C 1.08 -1.48 -3.00
N 0.23 0.58 -2.10
C -0.74 1.29 -1.26
C -0.35 1.23 0.19
C 0.86 1.79 0.62
C 1.24 1.74 1.96
C 0.42 1.13 2.90
N 0.82 1.03 4.24
C -0.79 0.56 2.48
C -1.16 0.62 1.14
H -0.09 -3.22 -1.19
H -1.10 -3.08 -2.65
H -1.84 -3.03 -1.04
H 1.80 -0.79 -3.43
H 0.57 -2.01 -3.80
H 1.60 -2.21 -2.39
H -0.75 2.33 -1.60
H -1.75 0.89 -1.38
H 1.51 2.27 -0.10
H 2.18 2.17 2.27
H 1.46 1.75 4.52
H 0.06 0.95 4.89
H -1.43 0.08 3.20
H -2.09 0.16 0.83

Vibrational wavenumbers, cm⁻¹: 14, 23, 48, 66, 131, 155, 202, 243, 260, 277, 318, 352, 355, 404, 415, 475, 490, 540, 599, 641, 653, 665, 725, 782, 798, 828, 836, 862, 945, 971, 975, 1004, 1035, 1060, 1093, 1096, 1130, 1142, 1178, 1196, 1202, 1234, 1257, 1293, 1300, 1340, 1353, 1367, 1415, 1470, 1479, 1488, 1490, 1510, 1515, 1519, 1558, 1635, 1656, 1674, 1736, 3038, 3041, 3052, 3087, 3112, 3121, 3157, 3165, 3166, 3176, 3183, 3187, 3561, 3662
Zero-point energy: 599 kJ/mol
Entropy at 298.15 K (vibrations below 60 cm^-1 counted as 60): 480.1 J/(mol K)
Rotational constants (GHz): 1.556, 0.422, 0.389